Conformers, computed (gas phase, atoms numbered as in the SMILES, hydrogens last, ±0.1 kcal/mol)

**COc1ccc(/C=C/[C@@H]2C[C@@H]2[N+](=O)[O-])cc1**

conformer: shape, ΔE (kcal/mol)
1: C1-O2-C3-C4 179°; C5-C6-C7-C8 7°; C7-C8-C9-C10 -151°; C10-C11-N12-O13 164°, 0.00
2: C1-O2-C3-C4 -179°; C5-C6-C7-C8 11°; C7-C8-C9-C10 -151°; C10-C11-N12-O13 164°, 0.02
3: C1-O2-C3-C4 180°; C5-C6-C7-C8 -171°; C7-C8-C9-C10 -153°; C10-C11-N12-O13 -17°, 0.10
4: C1-O2-C3-C4 -179°; C5-C6-C7-C8 -16°; C7-C8-C9-C10 -26°; C10-C11-N12-O13 -11°, 1.68
5: C1-O2-C3-C4 0°; C5-C6-C7-C8 -17°; C7-C8-C9-C10 -19°; C10-C11-N12-O13 -8°, 1.78

**COc1ccc(/C=C\[C@@H]2C[C@@H]2[N+](=O)[O-])cc1**

1: C1-O2-C3-C4 0°; C5-C6-C7-C8 -40°; C7-C8-C9-C10 -171°; C10-C11-N12-O13 166°, 0.00
2: C1-O2-C3-C4 -180°; C5-C6-C7-C8 73°; C7-C8-C9-C10 166°; C10-C11-N12-O13 164°, 2.56
3: C1-O2-C3-C4 1°; C5-C6-C7-C8 -117°; C7-C8-C9-C10 151°; C10-C11-N12-O13 163°, 2.59

**COc1ccc(/C=C\[C@@H]2C[C@H]2[N+](=O)[O-])cc1**

1: C1-O2-C3-C4 178°; C5-C6-C7-C8 -147°; C7-C8-C9-C10 122°; C10-C11-N12-O13 37°, 0.00
2: C1-O2-C3-C4 -180°; C5-C6-C7-C8 32°; C7-C8-C9-C10 124°; C10-C11-N12-O13 38°, 0.52
3: C1-O2-C3-C4 179°; C5-C6-C7-C8 147°; C7-C8-C9-C10 -47°; C10-C11-N12-O13 -148°, 0.93
4: C1-O2-C3-C4 -1°; C5-C6-C7-C8 147°; C7-C8-C9-C10 -47°; C10-C11-N12-O13 33°, 0.98

**C=C[C@@H](N/C=C/C(C)=O)OC**

1: C1-C2-C3-N4 22°; C2-C3-N4-C5 -147°; C3-N4-C5-C6 -166°; C5-C6-C7-C8 -180°; C2-C3-O10-C11 170°, 0.00
2: C1-C2-C3-N4 -121°; C2-C3-N4-C5 -147°; C3-N4-C5-C6 -168°; C5-C6-C7-C8 -180°; C2-C3-O10-C11 171°, 0.01
3: C1-C2-C3-N4 -123°; C2-C3-N4-C5 -136°; C3-N4-C5-C6 -1°; C5-C6-C7-C8 180°; C2-C3-O10-C11 172°, 0.60
4: C1-C2-C3-N4 116°; C2-C3-N4-C5 -145°; C3-N4-C5-C6 -169°; C5-C6-C7-C8 -179°; C2-C3-O10-C11 171°, 1.13
5: C1-C2-C3-N4 111°; C2-C3-N4-C5 -84°; C3-N4-C5-C6 -8°; C5-C6-C7-C8 -179°; C2-C3-O10-C11 166°, 1.46